**Computed bond lengths and angles of F[C@H](Cc1ccccc1)c1ccncc1 (isolated molecules, atoms numbered as in the SMILES, hydrogens last)**

bond	length (Å)
F1-C2	1.391
C2-C3	1.527
C3-C4	1.503
C4:C5	1.395
C5:C6	1.390
C6:C7	1.391
C7:C8	1.390
C8:C9	1.390
C2-C10	1.501
C10:C11	1.390
C11:C12	1.389
C12:N13	1.336
N13:C14	1.335
C14:C15	1.389
C9:C4	1.394
C15:C10	1.390

angle	value (degrees)
F1-C2-C3	107.5
F1-C2-C10	109.3
C3-C2-C10	113.0
C2-C3-C4	112.0
C3-C4-C5	120.2
C3-C4-C9	121.0
C5-C4-C9	118.8
C4-C5-C6	120.7
C5-C6-C7	120.0
C6-C7-C8	119.7
C7-C8-C9	120.1
C8-C9-C4	120.7
C2-C10-C11	121.2
C2-C10-C15	120.8